Vibrations of OCC[C@H]1C[N@]1[C@H]1CO1, C6H11NO2, computed (gas phase, harmonic):

Harmonic vibrations (cm^-1): 36, 69, 140, 163, 243, 278, 378, 404, 426, 521, 566, 627, 761, 798, 855, 888, 901, 927, 968, 982, 1053, 1073, 1105, 1108, 1120, 1133, 1137, 1162, 1173, 1227, 1246, 1258, 1290, 1312, 1387, 1400, 1430, 1444, 1471, 1482, 1512, 1528, 1532, 2995, 3034, 3065, 3085, 3096, 3121, 3122, 3126, 3222, 3224, 3709
Zero-point energy: 107.7 kcal/mol
Entropy at 298.15 K (vibrations below 60 cm^-1 counted as 60): 390.6 J/(mol K)
Rotational constants (GHz): 2.885, 1.058, 0.920